**Computed bond lengths and angles of CC(C)(C)[C@H]1[C@H](NN)[C@H]2C[C@@H](N)[C@H](N)[C@H]([Si](C)(C)C)C[C@]21C#N (isolated molecules, atoms numbered as in the SMILES, hydrogens last)**

bond: length (Å)
- C1-C2: 1.529
- C2-C3: 1.533
- C2-C4: 1.529
- C2-C5: 1.533
- C5-C6: 1.534
- C6-N7: 1.441
- N7-N8: 1.430
- C6-C9: 1.549
- C9-C10: 1.516
- C10-C11: 1.529
- C11-N12: 1.466
- C11-C13: 1.538
- C13-N14: 1.465
- C13-C15: 1.534
- C15-Si16: 1.920
- Si16-C17: 1.866
- Si16-C18: 1.875
- Si16-C19: 1.879
- C15-C20: 1.542
- C20-C21: 1.533
- C21-C22: 1.458
- C22#N23: 1.158
- C21-C5: 1.581
- C21-C9: 1.567

angle: value (degrees)
- C1-C2-C3: 108.6
- C1-C2-C4: 110.1
- C1-C2-C5: 109.0
- C3-C2-C4: 107.7
- C3-C2-C5: 106.9
- C4-C2-C5: 114.3
- C2-C5-C6: 123.5
- C2-C5-C21: 125.6
- C6-C5-C21: 88.2
- C5-C6-N7: 116.4
- C5-C6-C9: 88.7
- N7-C6-C9: 121.4
- C6-N7-N8: 109.8
- C6-C9-C10: 119.6